# Isomers, computed (gas phase, 298.15 K, ±0.012 eV)

## C16H17FN4O2

| isomer | ΔH relative to the lowest isomer listed (eV) |
| --- | --- |
| CC(=O)N/C(=C(/C)F)c1ccc(C)c2cc(NC(C)=O)nnc12 | 0.073 |
| CC(=O)N/C(=C(\C)F)c1ccc(C)c2cc(NC(C)=O)nnc12 | 0.000 |

## C7H8F3N

| isomer | ΔH relative to the lowest isomer listed (eV) |
| --- | --- |
| CC#CC/C(=N/C)C(F)(F)F | 0.062 |
| CC#CC/C(=N\C)C(F)(F)F | 0.000 |

## C6H7NO

| isomer | ΔH relative to the lowest isomer listed (eV) |
| --- | --- |
| COC[C@@H]1C=C1C#N | 3.090 |
| N#CC[C@@H]1C=C1CO | 2.503 |
| NC(=O)[C@H]1[C@@H]2C=C[C@@H]21 | 1.943 |
| O=CC1C=CNC=C1 | 0.809 |
| O=CN1C=CC=CC1 | 0.349 |
| NC(=O)C1C=CC=C1 | 0.000 |

## C11H18

| isomer | ΔH relative to the lowest isomer listed (eV) |
| --- | --- |
| C1CC[C@@]23CC[C@H]2CC[C@@H]3C1 | 2.185 |
| C1CC[C@@]23CC[C@H]2CC[C@H]3C1 | 1.053 |
| C1CC[C@@]23CC[C@@H]2CC[C@@H]3C1 | 0.041 |
| C1CC[C@@]23CC[C@@H]2CC[C@H]3C1 | 0.000 |